**Bonds broken and formed (computed, isolated molecules, 298.15 K, bond dissociation enthalpies in kcal/mol, ±0.6 kcal/mol)**

C=C(O)Cc1ccc(C(F)(F)F)cc1 + chlorine, ClCl -> C=C(O)C(Cl)c1ccc(C(F)(F)F)cc1 + hydrogen chloride, Cl
Broken: C-H in C=C(O)Cc1ccc(C(F)(F)F)cc1 84.4, Cl-Cl in chlorine, ClCl 57.8
Formed: C-Cl in C=C(O)C(Cl)c1ccc(C(F)(F)F)cc1 66.0, H-Cl in hydrogen chloride, Cl 103.0
ΔH = 142.2 - 169.0 = -26.8 kcal/mol